Computed enthalpies of homolysis (isolated molecules, 298.15 K, from a machine-learned potential, ±2 kJ/mol)

Nc1ccc2cccc(Cc3ccccc3)c2c1:

bond	radicals formed	enthalpy of homolysis (kJ/mol)
C-H	Nc1[c]cc2cccc(Cc3ccccc3)c2c1 + [H]	473
C-H	Nc1ccc2[c]ccc(Cc3ccccc3)c2c1 + [H]	473
C-H	Nc1ccc2c[c]cc(Cc3ccccc3)c2c1 + [H]	472
C-H	Nc1[c]c2c(Cc3ccccc3)cccc2cc1 + [H]	472
C-H	Nc1c[c]c2cccc(Cc3ccccc3)c2c1 + [H]	472
C-H	Nc1ccc2cccc(Cc3cc[c]cc3)c2c1 + [H]	472
C-H	Nc1ccc2cc[c]c(Cc3ccccc3)c2c1 + [H]	470
C-H	Nc1ccc2cccc(Cc3[c]cccc3)c2c1 + [H]	470
C-H	Nc1ccc2cccc(Cc3c[c]ccc3)c2c1 + [H]	470
C-N	[NH2] + [c]1ccc2cccc(Cc3ccccc3)c2c1	438
C-C	Nc1ccc2ccc[c]c2c1 + [CH2]c1ccccc1	383
C-C	[CH2]c1cccc2ccc(N)cc12 + [c]1ccccc1	377
N-H	[NH]c1ccc2cccc(Cc3ccccc3)c2c1 + [H]	375
C-H	Nc1ccc2cccc([CH]c3ccccc3)c2c1 + [H]	350

Cc1ccc(CSCC(=O)O)cc1:

bond	radicals formed	enthalpy of homolysis (kJ/mol)
C-H	Cc1c[c]c(CSCC(=O)O)cc1 + [H]	472
C-H	Cc1[c]cc(CSCC(=O)O)cc1 + [H]	471
C-O	Cc1ccc(CSC[C]=O)cc1 + [OH]	454
O-H	Cc1ccc(CSCC([O])=O)cc1 + [H]	448
C-C	[CH3] + O=C(O)CSCc1cc[c]cc1	433
C-C	Cc1cc[c]cc1 + [CH2]SCC(=O)O	412
C-H	[CH2]c1ccc(CSCC(=O)O)cc1 + [H]	377
C-H	Cc1ccc(CS[CH]C(=O)O)cc1 + [H]	364
C-H	Cc1ccc([CH]SCC(=O)O)cc1 + [H]	360
C-C	[CH2]SCc1ccc(C)cc1 + O=[C]O	358
C-S	Cc1ccc(C[S])cc1 + [CH2]C(=O)O	298
C-S	[CH2]c1ccc(C)cc1 + O=C(O)C[S]	272

N#Cc1cnc(N)nc1:

bond	radicals formed	enthalpy of homolysis (kJ/mol)
C-C	[C]#N + Nc1nc[c]cn1	570
C-N	N#Cc1cn[c]nc1 + [NH2]	480
C-H	N#Cc1[c]nc(N)nc1 + [H]	451
N-H	N#Cc1cnc([NH])nc1 + [H]	446

CB(C)CS(C)=O:

bond	radicals formed	enthalpy of homolysis (kJ/mol)
C-B	C[B]C + [CH2]S(C)=O	433
C-B	[CH3] + C[B]CS(C)=O	432
C-H	[CH2]S(=O)CB(C)C + [H]	421
C-H	[CH2]B(C)CS(C)=O + [H]	402
C-H	CB(C)[CH]S(C)=O + [H]	384
C-S	CB(C)C[S]=O + [CH3]	225
C-S	[CH2]B(C)C + C[S]=O	205

CC(=O)CCC(=O)OC(C)CCc1ccccc1:

bond	radicals formed	enthalpy of homolysis (kJ/mol)
C-H	CC(=O)CCC(=O)OC(C)CCc1cc[c]cc1 + [H]	472
C-H	CC(=O)CCC(=O)OC(C)CCc1c[c]ccc1 + [H]	471
C-H	CC(=O)CCC(=O)OC(C)CCc1[c]cccc1 + [H]	470
C-C	[CH2]CC(C)OC(=O)CCC(C)=O + [c]1ccccc1	434
C-H	[CH2]C(CCc1ccccc1)OC(=O)CCC(C)=O + [H]	430
C-O	CC(=O)CC[C]=O + CC([O])CCc1ccccc1	430
C-H	CC(=O)CCC(=O)OC(C)[CH]Cc1ccccc1 + [H]	416
C-H	[CH2]C(=O)CCC(=O)OC(C)CCc1ccccc1 + [H]	414
C-H	C[C](CCc1ccccc1)OC(=O)CCC(C)=O + [H]	412
C-H	CC(=O)C[CH]C(=O)OC(C)CCc1ccccc1 + [H]	407
C-C	[CH2]CC(C)=O + CC(CCc1ccccc1)O[C]=O	396
C-H	CC(=O)[CH]CC(=O)OC(C)CCc1ccccc1 + [H]	394
C-O	CC(=O)CCC([O])=O + C[CH]CCc1ccccc1	390
C-C	C[CH]OC(=O)CCC(C)=O + [CH2]Cc1ccccc1	380
C-C	CC(=O)CCC(=O)O[CH]CCc1ccccc1 + [CH3]	377
C-H	CC(=O)CCC(=O)OC(C)C[CH]c1ccccc1 + [H]	367
C-C	[CH3] + CC(CCc1ccccc1)OC(=O)CC[C]=O	358
C-C	C[C]=O + [CH2]CC(=O)OC(C)CCc1ccccc1	358
C-C	[CH2]C(C)=O + [CH2]C(=O)OC(C)CCc1ccccc1	351
C-C	[CH2]C(C)OC(=O)CCC(C)=O + [CH2]c1ccccc1	333